Calculated positions (nm), displacements from the relaxed shape (nm), forces (kJ/mol/nm, ±9) and work on the way back, half of force times distance (kJ/mol), distorted molecules. Atoms in the order of the SMILES, hydrogens last

N=C(CCCO)OCS

N1: at (0.1403, -0.0075, -0.1577); moved by (0.0167, -0.0043, -0.0088); force (-4473, 4795, 3655); work (63.7)
C2: at (0.0186, 0.0516, -0.1048); moved by (0.0014, 0.0079, -0.0070); force (3329, -2362, -1424); work (2.0)
C3: at (-0.1172, -0.0046, -0.1132); moved by (0.0049, 0.0064, -0.0070); force (-682, -3363, 909); work (15.6)
C4: at (-0.1789, -0.0627, 0.0282); moved by (-0.0087, 0.0114, 0.0034); force (3728, -3876, -3707); work (44.6)
C5: at (-0.0809, -0.1809, 0.0768); moved by (-0.0009, 0.0041, -0.0012); force (-1534, -2403, -50); work (4.2)
O6: at (0.0270, -0.1378, 0.1525); moved by (0.0000, 0.0002, -0.0051); force (641, 729, 171); work (0.4)
O7: at (0.0134, 0.1645, -0.0236); moved by (-0.0077, 0.0093, -0.0021); force (1911, -2426, -1954); work (16.6)
C8: at (0.1477, 0.2017, -0.0029); moved by (-0.0026, -0.0091, -0.0028); force (1271, 5875, -336); work (27.9)
S9: at (0.2447, 0.1191, 0.1150); moved by (-0.0073, 0.0025, -0.0003); force (960, -1601, 372); work (5.6)
H10: at (0.1107, -0.0869, -0.2062); moved by (0.0083, -0.0010, -0.0028); force (-849, -1533, -969); work (1.4)
H11: at (-0.1322, -0.0881, -0.1896); moved by (-0.0079, -0.0025, -0.0039); force (816, 836, 1000); work (6.2)
H12: at (-0.1878, 0.0633, -0.1436); moved by (0.0015, -0.0069, -0.0092); force (-1314, 2181, -690); work (5.3)
H13: at (-0.1651, -0.0011, 0.1066); moved by (0.0146, -0.0032, 0.0044); force (-927, 2547, 2244); work (5.9)
H14: at (-0.2664, -0.1169, -0.0031); moved by (0.0034, -0.0018, -0.0101); force (-945, 651, 562); work (5.0)
H15: at (-0.1407, -0.2623, 0.1525); moved by (-0.0029, -0.0124, 0.0088); force (1366, 2224, -2114); work (25.1)
H16: at (-0.0420, -0.2418, -0.0134); moved by (0.0012, 0.0050, -0.0087); force (-787, 704, 1109); work (3.5)
H17: at (0.0887, -0.0836, 0.0996); moved by (-0.0028, 0.0078, -0.0039); force (-385, -410, 269); work (1.6)
H18: at (0.2158, 0.2190, -0.1019); moved by (0.0105, 0.0049, -0.0082); force (-1943, -868, 2169); work (21.2)
H19: at (0.1376, 0.3106, 0.0441); moved by (0.0048, 0.0002, 0.0056); force (95, -1980, -1216); work (3.4)
H20: at (0.1863, 0.1581, 0.2280); moved by (-0.0070, -0.0049, 0.0018); force (-279, 279, 1); work (-0.3)

Sum of the work: 259.0 kJ/mol. Energy above the relaxed shape: 288.3 kJ/mol

O=C(O)/C(CO)=N/O

O1: at (-0.0613, -0.0652, -0.2098); moved by (0.0001, 0.0036, 0.0001); force (-1451, -662, 3521); work (1.1)
C2: at (-0.0940, -0.0614, -0.0908); moved by (0.0055, 0.0002, 0.0051); force (-2766, 681, -2211); work (13.2)
O3: at (-0.2409, -0.1005, -0.0429); moved by (-0.0190, -0.0014, 0.0164); force (4366, -421, -25016); work (246.3)
C4: at (-0.0152, 0.0111, 0.0162); moved by (-0.0050, 0.0215, 0.0030); force (517, -4041, -14); work (44.8)
C5: at (0.1308, 0.0409, -0.0163); moved by (0.0033, 0.0046, 0.0087); force (-29, -4594, -2077); work (19.6)
O6: at (0.1175, 0.1149, -0.1240); moved by (-0.0051, -0.0147, 0.0065); force (-98, 3512, -5808); work (44.4)
N7: at (-0.0685, -0.0142, 0.1283); moved by (-0.0061, -0.0004, -0.0015); force (2271, 2983, 1622); work (8.7)
O8: at (0.0336, 0.0652, 0.2241); moved by (0.0114, 0.0345, -0.0053); force (-4014, -2705, 1286); work (72.9)
H9: at (-0.2424, -0.0973, 0.0321); moved by (-0.0134, -0.0118, -0.0044); force (-149, 1145, 23140); work (56.7)
H10: at (0.1917, 0.0860, 0.0543); moved by (0.0179, 0.0005, -0.0056); force (452, 1016, 1497); work (-0.1)
H11: at (0.2026, -0.0573, -0.0574); moved by (0.0151, -0.0059, -0.0062); force (-2321, 1500, 1850); work (27.7)
H12: at (0.0764, 0.0744, -0.2101); moved by (-0.0066, -0.0096, -0.0045); force (1166, 456, 3002); work (12.8)
H13: at (-0.0311, 0.0384, 0.2985); moved by (0.0011, 0.0137, -0.0098); force (2059, 1131, -792); work (-12.8)

Sum of the work: 535.4 kJ/mol. Energy above the relaxed shape: 519.7 kJ/mol